**Reaction enthalpies from bond strengths, computed (gas phase, 298.15 K, bond dissociation enthalpies in kJ/mol, ±2 kJ/mol)**

C=Cc1cc2cccc(C(=O)OC)c2[nH]1 + hydrogen, [H][H] -> ethylene, C=C + COC(=O)c1cccc2cc[nH]c12: ΔH -2.0 kJ/mol
  broken: C-C in C=Cc1cc2cccc(C(=O)OC)c2[nH]1 523.8, H-H in hydrogen, [H][H] 435.4
  formed: C-H in ethylene, C=C 462.1, C-H in COC(=O)c1cccc2cc[nH]c12 499.1

O=C(CBr)C[N+](=O)[O-] + hydrogen, [H][H] -> O=[NH+][O-] + CC(=O)CBr: ΔH -50.4 kJ/mol
  broken: N-C in O=C(CBr)C[N+](=O)[O-] 210.0, H-H in hydrogen, [H][H] 435.4
  formed: N-H in O=[NH+][O-] 294.5, C-H in CC(=O)CBr 401.3

CC(=O)COS(C)(=O)=O + hydrogen sulfide, S -> CC(=O)CS + CS(=O)(=O)O: ΔH -19.0 kJ/mol
  broken: C-O in CC(=O)COS(C)(=O)=O 338.5, S-H in hydrogen sulfide, S 380.5
  formed: C-S in CC(=O)CS 285.9, O-H in CS(=O)(=O)O 452.1

C#CCNS(=O)(=O)CN + chloromethane, CCl -> methane, C + C#CCNS(=O)(=O)C(N)Cl: ΔH -10.3 kJ/mol
  broken: H-C in C#CCNS(=O)(=O)CN 385.2, C-Cl in chloromethane, CCl 349.7
  formed: H-C in methane, C 438.0, C-Cl in C#CCNS(=O)(=O)C(N)Cl 307.2